# Calculated enthalpies of homolysis (gas phase, 298.15 K, machine-learned potential, ±1.8 kJ/mol)

## OCc1ccc(CO)o1

bond	radicals formed	enthalpy of homolysis (kJ/mol)
C-O	[OH] (hydroxyl radical) + [CH2]c1ccc(CO)o1	322.8
C-H	O[CH]c1ccc(CO)o1 + [H] (hydrogen atom)	338.6
O-H	[O]Cc1ccc(CO)o1 + [H] (hydrogen atom)	445.4
C-C	[CH2]O + OCc1cc[c]o1	450.5
C-H	OCc1[c]cc(CO)o1 + [H] (hydrogen atom)	502.1

## CS(=O)CCC(F)(F)F

bond	radicals formed	enthalpy of homolysis (kJ/mol)
C-S	C[S]=O + [CH2]CC(F)(F)F	226.0
C-S	[CH3] (methyl radical) + O=[S]CCC(F)(F)F	229.4
C-C	[CH2]S(C)=O + [CH2]C(F)(F)F	386.0
C-H	CS(=O)[CH]CC(F)(F)F + [H] (hydrogen atom)	412.7
C-C	[CH2]CS(C)=O + F[C](F)F	414.6
C-H	[CH2]S(=O)CCC(F)(F)F + [H] (hydrogen atom)	423.3
C-H	CS(=O)C[CH]C(F)(F)F + [H] (hydrogen atom)	424.9
C-F	CS(=O)CC[C](F)F + [F] (fluorine atom)	533.9

## FCN1CCN=N1

bond	radicals formed	enthalpy of homolysis (kJ/mol)
C-H	FCN1C[CH]N=N1 + [H] (hydrogen atom)	348.6
C-N	[CH2]F + C1CN=N[N]1	354.2
C-H	FCN1[CH]CN=N1 + [H] (hydrogen atom)	387.3
C-H	F[CH]N1CCN=N1 + [H] (hydrogen atom)	416.0
C-F	[F] (fluorine atom) + [CH2]N1CCN=N1	457.9

## CC(=O)CN=C=N

bond	radicals formed	enthalpy of homolysis (kJ/mol)
C-N	[CH2]C(C)=O + [N]=C=N	287.6
C-C	C[C]=O (acetyl radical) + [CH2]N=C=N	319.5
C-H	CC(=O)[CH]N=C=N + [H] (hydrogen atom)	346.0
C-C	[CH3] (methyl radical) + N=C=NC[C]=O	357.2
N-H	CC(=O)CN=C=[N] + [H] (hydrogen atom)	380.5
C-H	[CH2]C(=O)CN=C=N + [H] (hydrogen atom)	404.0

## CN(C)C=[N+](C)[O-]

bond	radicals formed	enthalpy of homolysis (kJ/mol)
C-N	[CH3] (methyl radical) + C[N]C=[N+](C)[O-]	208.8
C-H	[CH2]N(C)C=[N+](C)[O-] + [H] (hydrogen atom)	380.2
C-H	[CH2][N+]([O-])=CN(C)C + [H] (hydrogen atom)	387.1
C-H	CN(C)[C]=[N+](C)[O-] + [H] (hydrogen atom)	401.2
C-N	C[N]C + [CH]=[N+](C)[O-]	415.1

## CC(=O)NC1OC1S

bond	radicals formed	enthalpy of homolysis (kJ/mol)
C-S	CC(=O)NC1[CH]O1 + [SH] (sulfanyl radical)	331.5
S-H	CC(=O)NC1OC1[S] + [H] (hydrogen atom)	360.0
C-C	[CH3] (methyl radical) + O=[C]NC1OC1S	374.0
C-N	C[C]=O (acetyl radical) + [NH]C1OC1S	390.1
C-H	[CH2]C(=O)NC1OC1S + [H] (hydrogen atom)	411.6
C-H	CC(=O)NC1O[C]1S + [H] (hydrogen atom)	412.5
C-H	CC(=O)N[C]1OC1S + [H] (hydrogen atom)	424.0
C-N	CC([NH])=O + SC1[CH]O1	432.5
N-H	CC(=O)[N]C1OC1S + [H] (hydrogen atom)	444.3

## CNC(C)=O (N-methylacetamide)

bond	radicals formed	enthalpy of homolysis (kJ/mol)
C-C	CN[C]=O + [CH3] (methyl radical)	368.9
C-H	[CH2]NC(C)=O + [H] (hydrogen atom)	391.9
C-N	[CH3] (methyl radical) + CC([NH])=O	394.4
C-N	C[NH] + C[C]=O (acetyl radical)	401.6
C-H	[CH2]C(=O)NC + [H] (hydrogen atom)	412.0
N-H	C[N]C(C)=O + [H] (hydrogen atom)	447.2